# Computed dissociation curves (isolated molecules, molecules kept rigid in the shapes that they have in contact, zero with the same shapes far apart, ±0.004 eV)

## CN(C)C=C=O and CNC(C)=O (N-methylacetamide), N···H

distance (Å),interaction energy (eV)
1.60,-0.199
1.80,-0.399
2.00,-0.444
2.20,-0.419
2.40,-0.366
2.70,-0.279
3.00,-0.206
3.50,-0.122
4.00,-0.073
5.00,-0.030
6.00,-0.013
8.00,-0.005

## CO[C@@H](C)N and c1cc[nH]c1 (pyrrole), N···H

distance (Å),interaction energy (eV)
1.63,-0.134
1.83,-0.287
2.03,-0.321
2.23,-0.302
2.43,-0.264
2.73,-0.203
3.03,-0.150
3.53,-0.090
4.03,-0.056
5.03,-0.024
6.03,-0.012
8.03,-0.004

## Cc1ccccc1 (toluene) and Cc1ccccc1 (toluene), C···C

distance (Å),interaction energy (eV)
2.98,-0.092
3.18,-0.181
3.38,-0.202
3.58,-0.190
3.78,-0.166
4.08,-0.126
4.38,-0.093
4.88,-0.054
5.38,-0.031
6.38,-0.012
7.38,-0.005
9.38,-0.001